**Deprotonation enthalpies (calculated, isolated molecules, 298.15 K, ±2 kJ/mol)**

CCNS(=O)(=O)c1cccc(CO)c1:

ion formed: atom, deprotonation enthalpy (kJ/mol)
CC[N-]S(=O)(=O)c1cccc(CO)c1: N, 1428.4
CCNS(=O)(=O)c1cccc(C[O-])c1: O, 1504.3

CC(C)(C)CC(=O)OCCO:

CC(C)(C)[CH-]C(=O)OCCO: C, 1525.4
CC(C)(C)CC(=O)OCC[O-]: O, 1533.2

CCc1nccc(NC(C)=O)n1:

CCc1nccc([N-]C(C)=O)n1: N, 1440.6
[CH2-]C(=O)Nc1ccnc(CC)n1: C, 1500.3

CC(=O)NCCCCCOC(C)=O:

[CH2-]C(=O)OCCCCCNC(C)=O: C, 1489.0
CC(=O)[N-]CCCCCOC(C)=O: N, 1489.1
[CH2-]C(=O)NCCCCCOC(C)=O: C, 1557.2